Geometry (calculated, gas phase, Å, at the energy minimum)

28
C10H16O2
H -1.74 -1.23 0.49
H -2.43 0.09 2.47
C -0.47 -0.26 -1.79
C -1.55 0.39 1.90
H 0.76 -1.37 0.38
H -1.32 1.28 -3.11
O 0.70 0.10 -2.50
H -0.61 -1.34 -1.79
H -0.20 0.31 3.59
H 1.07 1.34 1.73
C -1.66 -0.14 0.47
H 2.21 1.14 -0.53
C -1.61 0.38 -2.54
H 2.97 -0.39 -0.08
H -0.33 -1.20 2.70
H -0.35 1.34 -0.38
O -2.74 -0.02 -2.52
H -2.56 0.23 -0.01
H 1.86 -0.15 2.23
C -0.28 -0.11 2.58
C 0.95 0.25 1.76
H 1.81 -1.54 -1.93
H 2.69 -0.15 -2.58
C 0.85 -0.28 0.34
C 1.87 -0.45 -1.92
H -1.54 1.48 1.88
C 2.07 0.06 -0.51
C -0.42 0.25 -0.34
SMILES: O=C[C@H]1OCC[C@H]2CCCC[C@@H]21

28
C10H16O2
C 1.86 1.63 -0.13
H -1.18 -0.47 -1.36
H 0.65 1.96 1.63
C 2.12 0.55 -1.18
H 1.00 -0.68 -2.56
H 2.82 0.92 -1.93
H -0.71 -2.98 1.36
H -3.50 -0.60 1.34
C -1.43 0.20 1.31
C -0.45 0.72 0.26
H -0.92 1.59 -0.21
H 0.15 -2.46 -0.96
C -2.87 0.15 0.82
H 1.08 -1.66 0.30
C 0.82 0.12 -1.84
C -0.95 -2.06 0.83
C -0.23 -0.34 -0.83
O -3.33 0.87 -0.03
C 0.86 1.16 0.91
H -1.92 -2.20 0.33
C 0.10 -1.69 -0.19
H 0.41 0.97 -2.40
H 2.80 1.93 0.35
H 1.28 0.33 1.48
H 2.60 -0.30 -0.70
H 1.47 2.52 -0.63
O -1.07 -1.06 1.85
H -1.44 0.88 2.17
SMILES: O=C[C@H]1OCC[C@@H]2CCCC[C@@H]21

37
C15H17N3O2
H 1.15 0.27 2.55
C -2.43 -1.02 1.76
H 2.24 0.48 -0.36
H 0.31 -0.63 -3.37
C -0.61 0.53 1.35
C -0.08 1.70 0.56
H 2.21 0.49 -4.15
C 2.46 1.50 -2.26
H -0.06 2.35 -1.37
N -0.30 1.51 -0.86
N 0.43 -1.75 4.01
C -0.36 -1.17 3.05
O -2.25 -0.58 -2.66
C -0.05 0.30 -2.92
H 2.28 -0.58 -1.74
H 3.55 1.44 -2.32
C 0.37 0.36 -1.45
C 1.87 1.41 -3.66
C -1.41 -3.25 4.36
C -0.10 -2.77 4.64
C 1.90 0.38 -1.39
H 2.22 2.47 -1.84
H 0.98 1.85 0.83
H -0.01 -0.54 -0.96
H 0.50 -3.24 5.40
H -0.61 2.61 0.85
C -1.66 -1.65 2.77
H -3.41 -1.41 1.56
C -1.56 0.33 -3.03
H 2.17 2.25 -4.28
H -2.48 0.50 0.28
C 0.15 -0.07 2.32
C -1.91 0.04 1.07
H -1.98 1.25 -3.47
H -1.80 -4.09 4.91
O 0.45 1.42 -3.63
N -2.18 -2.71 3.45
SMILES: O=C[C@H]1OCCC[C@H]1NCc1ccc2nccnc2c1